Reaction thermochemistry (computed, isolated molecules, 298.15 K, ±0.5 kcal/mol)

reaction: heat of reaction (kcal/mol)
C=C(C)C(C)CO + hydrogen bromide (Br) ⇌ CC(CO)C(C)CBr: -13.1
C=C(C)C(C)CO + chlorine (ClCl) ⇌ C=C(C)C(C)C(O)Cl + hydrogen chloride (Cl): -33.4
C=C(C)C(C)CO + methane (C) ⇌ C=CC(C)CO + ethane (CC): 5.5
C=C(C)C(C)CO + hydrogen chloride (Cl) ⇌ CC(CO)C(C)(C)Cl: -14.9
C=C(C)CCCO + 1,3-butadiene (C=CC=C) ⇌ CC1(CCCO)CC=CCC1: -36.8
C=C(C)CCCO + bromine (BrBr) ⇌ CC(Br)(CBr)CCCO: -28.2
C=C(C)CCCO + hydrogen bromide (Br) ⇌ CC(C)(Br)CCCO: -18.8
C=C(C)CCCO + hydrogen chloride (Cl) ⇌ CC(C)(Cl)CCCO: -17.2
C=CC(C)CO + hydrogen bromide (Br) ⇌ CC(Br)C(C)CO: -19.0
C=CC(C)CO + chlorine (ClCl) ⇌ C=CC(C)(Cl)CO + hydrogen chloride (Cl): -31.9
C=CC(C)CO + chlorine (ClCl) ⇌ C=CC(C)C(O)Cl + hydrogen chloride (Cl): -34.5
C=CC(C)CO ⇌ isoprene (C=CC(=C)C) + water (O): 4.0